Enthalpies of isomers of C6H11F2P, computed (gas phase, 298.15 K, ±0.4 kcal/mol):

isomer	enthalpy above the lowest of these (kcal/mol)
CP(C)C/C=C/C(F)F	0.0
C/C(=C/C(F)F)P(C)C	0.7
CP(C)[C@@H]1C[C@H]1C(F)F	4.7